Geometry of [N-]=[N+]=NCC(=O)OCC=O, C4H5N3O3, calculated (isolated molecules, Å, at the energy minimum)

Rotational constants (GHz): 2.867, 0.781, 0.698

15
C4H5N3O3
O -2.053 -0.898 0.903
N 0.389 3.722 0.910
H -0.083 -2.971 -0.233
C -1.296 -1.813 1.088
O 0.131 -1.017 -0.693
N 1.113 2.458 -0.952
C 0.386 1.241 -1.279
H 0.820 -2.040 0.979
H -1.484 -2.576 1.862
N 0.680 3.062 0.039
C 0.487 0.187 -0.202
H -0.679 1.425 -1.448
O 0.813 0.384 0.935
H 0.805 0.857 -2.204
C -0.028 -2.020 0.294